**Bond dissociation enthalpies, computed (isolated molecules, 298.15 K, some bonds left out, machine-learned potential, ±0.5 kcal/mol)**

C=C(O)CS(C)(=O)=O

bond  radicals formed                             bond dissociation enthalpy (kcal/mol)
C-S   [CH2]C(=C)O + C[S](=O)=O                    61.5
C-S   C=C(O)C[S](=O)=O + methyl radical, [CH3]    73.9
O-H   C=C([O])CS(C)(=O)=O + hydrogen atom, [H]    87.1
C-H   C=C(O)[CH]S(C)(=O)=O + hydrogen atom, [H]   87.2
C-H   [CH2]S(=O)(=O)CC(=C)O + hydrogen atom, [H]  105.2
C-C   C=[C]O + [CH2]S(C)(=O)=O                    106.4
C-O   C=[C]CS(C)(=O)=O + hydroxyl radical, [OH]   111.7
C-H   [CH]=C(O)CS(C)(=O)=O + hydrogen atom, [H]   115.3

C=C(O)CS(C)=O

bond  radicals formed                         bond dissociation enthalpy (kcal/mol)
C-S   [CH2]C(=C)O + C[S]=O                    45.7
C-S   C=C(O)C[S]=O + methyl radical, [CH3]    57.7
C-H   C=C(O)[CH]S(C)=O + hydrogen atom, [H]   87.2
O-H   C=C([O])CS(C)=O + hydrogen atom, [H]    88.1
C-H   [CH2]S(=O)CC(=C)O + hydrogen atom, [H]  102.8
C-C   C=[C]O + [CH2]S(C)=O                    105.4
C-O   C=[C]CS(C)=O + hydroxyl radical, [OH]   112.9
C-H   [CH]=C(O)CS(C)=O + hydrogen atom, [H]   115.3

C=C(O)C[Si](C)(C)C

bond  radicals formed                              bond dissociation enthalpy (kcal/mol)
C-Si  [CH2]C(=C)O + C[Si](C)C                      80.1
O-H   C=C([O])C[Si](C)(C)C + hydrogen atom, [H]    83.3
C-H   C=C(O)[CH][Si](C)(C)C + hydrogen atom, [H]   88.3
C-Si  C=C(O)C[Si](C)C + methyl radical, [CH3]      92.7
C-C   C=[C]O + [CH2][Si](C)(C)C                    101.0
C-H   [CH2][Si](C)(C)CC(=C)O + hydrogen atom, [H]  101.4
C-O   C=[C]C[Si](C)(C)C + hydroxyl radical, [OH]   108.9
C-H   [CH]=C(O)C[Si](C)(C)C + hydrogen atom, [H]   113.3

C=C(O)Cc1ccco1

bond  radicals formed                         bond dissociation enthalpy (kcal/mol)
C-H   C=C(O)[CH]c1ccco1 + hydrogen atom, [H]  76.7
O-H   C=C([O])Cc1ccco1 + hydrogen atom, [H]   84.4
C-C   C=[C]O + [CH2]c1ccco1                   85.9
C-C   [CH2]C(=C)O + [c]1ccco1                 99.3
C-O   C=[C]Cc1ccco1 + hydroxyl radical, [OH]  109.8
C-H   [CH]=C(O)Cc1ccco1 + hydrogen atom, [H]  113.4
C-H   C=C(O)Cc1cc[c]o1 + hydrogen atom, [H]   119.5
C-H   C=C(O)Cc1[c]cco1 + hydrogen atom, [H]   119.7
C-H   C=C(O)Cc1c[c]co1 + hydrogen atom, [H]   120.0

C=CC=C(O)CC1CC1

bond  radicals formed                          bond dissociation enthalpy (kcal/mol)
O-H   C=CC=C([O])CC1CC1 + hydrogen atom, [H]   75.9
C-C   [CH2]C(O)=CC=C + [CH]1CC1                80.2
C-H   C=CC=C(O)[CH]C1CC1 + hydrogen atom, [H]  80.3
C-H   C=[C]C=C(O)CC1CC1 + hydrogen atom, [H]   99.6
C-C   C=CC=[C]O + [CH2]C1CC1                   100.0
C-H   C=C[C]=C(O)CC1CC1 + hydrogen atom, [H]   105.3
C-H   C=CC=C(O)C[C]1CC1 + hydrogen atom, [H]   107.0
C-H   C=CC=C(O)CC1[CH]C1 + hydrogen atom, [H]  109.1
C-O   C=CC=[C]CC1CC1 + hydroxyl radical, [OH]  109.8
C-H   [CH]=CC=C(O)CC1CC1 + hydrogen atom, [H]  111.6
C-C   vinyl radical, [CH]=C + [CH]=C(O)CC1CC1  117.6

C=CCC(=C)O

bond  radicals formed                      bond dissociation enthalpy (kcal/mol)
C-H   C=C[CH]C(=C)O + hydrogen atom, [H]   77.7
O-H   C=CCC(=C)[O] + hydrogen atom, [H]    85.2
C-C   allyl radical, [CH2]C=C + C=[C]O     87.0
C-C   vinyl radical, [CH]=C + [CH2]C(=C)O  88.2
C-H   C=[C]CC(=C)O + hydrogen atom, [H]    108.4
C-O   C=[C]CC=C + hydroxyl radical, [OH]   109.8
C-H   [CH]=CCC(=C)O + hydrogen atom, [H]   111.4
C-H   [CH]=C(O)CC=C + hydrogen atom, [H]   113.5

C=CCCC(=C)O

bond  radicals formed                        bond dissociation enthalpy (kcal/mol)
C-C   allyl radical, [CH2]C=C + [CH2]C(=C)O  62.8
O-H   C=CCCC(=C)[O] + hydrogen atom, [H]     85.0
C-H   C=C[CH]CC(=C)O + hydrogen atom, [H]    85.9
C-H   C=CC[CH]C(=C)O + hydrogen atom, [H]    88.7
C-C   vinyl radical, [CH]=C + [CH2]CC(=C)O   100.7
C-C   [CH2]CC=C + C=[C]O                     102.0
C-H   C=[C]CCC(=C)O + hydrogen atom, [H]     107.6
C-O   C=[C]CCC=C + hydroxyl radical, [OH]    109.5
C-H   [CH]=CCCC(=C)O + hydrogen atom, [H]    110.9
C-H   [CH]=C(O)CCC=C + hydrogen atom, [H]    113.4

CC(=O)C=C(O)CCF

bond  radicals formed                           bond dissociation enthalpy (kcal/mol)
C-C   [CH2]C(O)=CC(C)=O + [CH2]F                80.3
C-H   CC(=O)C=C(O)[CH]CF + hydrogen atom, [H]   89.1
C-C   methyl radical, [CH3] + O=[C]C=C(O)CCF    89.2
O-H   CC(=O)C=C([O])CCF + hydrogen atom, [H]    95.8
C-H   [CH2]C(=O)C=C(O)CCF + hydrogen atom, [H]  96.5
C-H   CC(=O)C=C(O)C[CH]F + hydrogen atom, [H]   100.2
C-C   acetyl radical, C[C]=O + [CH]=C(O)CCF     109.3
C-F   [CH2]CC(O)=CC(C)=O + fluorine atom, [F]   113.0
C-H   CC(=O)[C]=C(O)CCF + hydrogen atom, [H]    116.4
C-O   CC(=O)C=[C]CCF + hydroxyl radical, [OH]   120.4